Electron affinities of radicals, calculated (gas phase, 298.15 K, ±2 kJ/mol)

radical,anion,electron affinity (kJ/mol)
[NH]C1CCC(=O)C(F)C1,[NH-]C1CCC(=O)C(F)C1,150.6
NC1C[CH]C(=O)C(F)C1,NC1C[CH-]C(=O)C(F)C1,190.1
NC1CCC(=O)[C](F)C1,NC1CCC(=O)[C-](F)C1,162.7